## Reaction energies (calculated, isolated molecules, 298.15 K, ±2 kJ/mol)

reaction: type; ΔH (kJ/mol); Gibbs energy of reaction (kJ/mol)
CSCC=NCCl + ClCl → ClCN=CCSCCl + Cl: chlorination of a saturated carbon; -113.9; -109.6
CSCC=NCF + OO → CS(=O)CC=NCF + O: oxidation of the sulfur atom with hydrogen peroxide; -210.8; -203.8
CSCC=NCOC(C)=O + C → CC + CSCC=NCOC=O: exchange of groups with methane; 43.0; 41.7
CSCC=NCS + C → C=NCS + CCSC: exchange of groups with methane; 41.8; 32.5
CSCC=NCS(C)(=O)=O + OO → CS(=O)CC=NCS(C)(=O)=O + O: oxidation of the sulfur atom with hydrogen peroxide; -216.9; -206.5
CSCN=CCBr + C → C=NCSC + CCBr: exchange of groups with methane; 27.7; 19.7